# Vibrations (calculated, gas phase, harmonic)

## CC/C=C\C=C/C=O, C7H10O

Vibrational wavenumbers, cm⁻¹: 30, 51, 128, 146, 214, 244, 267, 342, 413, 494, 542, 703, 753, 808, 829, 879, 989, 991, 1008, 1026, 1040, 1096, 1111, 1185, 1246, 1282, 1302, 1339, 1381, 1414, 1435, 1473, 1497, 1507, 1515, 1627, 1688, 1730, 2968, 3040, 3043, 3098, 3121, 3125, 3146, 3172, 3191, 3196
Zero-point energy: 4.143 eV
Entropy at 298.15 K (vibrations below 60 cm^-1 counted as 60): 394.1 J/(mol K)
Rotational constants (GHz): 7.926, 0.688, 0.664

## CC/C=C\C=C\C=O, C7H10O

Vibrational wavenumbers, cm⁻¹: 30, 83, 113, 143, 220, 228, 284, 318, 419, 496, 518, 653, 765, 805, 869, 885, 981, 1010, 1026, 1033, 1072, 1097, 1138, 1185, 1241, 1281, 1299, 1325, 1348, 1409, 1414, 1451, 1496, 1507, 1515, 1642, 1692, 1742, 2917, 3040, 3043, 3096, 3121, 3124, 3145, 3160, 3171, 3183
Zero-point energy: 4.137 eV
Entropy at 298.15 K (vibrations below 60 cm^-1 counted as 60): 394.3 J/(mol K)
Rotational constants (GHz): 6.198, 0.686, 0.641

## COC/C=C/C=C/C=O, C7H10O2

Vibrational wavenumbers, cm⁻¹: 39, 83, 92, 103, 151, 201, 232, 266, 324, 360, 396, 488, 538, 611, 802, 879, 952, 973, 993, 1011, 1032, 1090, 1132, 1152, 1184, 1190, 1211, 1238, 1299, 1315, 1326, 1343, 1396, 1421, 1478, 1495, 1500, 1518, 1652, 1702, 1744, 2921, 2997, 3002, 3064, 3089, 3138, 3147, 3148, 3154, 3185
Zero-point energy: 4.262 eV
Entropy at 298.15 K (vibrations below 60 cm^-1 counted as 60): 419.9 J/(mol K)
Rotational constants (GHz): 6.313, 0.458, 0.444